Conformers, computed (gas phase, atoms numbered as in the SMILES, hydrogens last, from a machine-learned potential, ±0.4 kJ/mol):

CO/C=C/[C@H](C=O)[Si](C)(C)C

conformer: shape | energy above the lowest (kJ/mol)
1: C1-O2-C3-C4 -1°; C3-C4-C5-C6 -125°; C4-C5-C6-O7 153°; C4-C5-Si8-C9 -177° | 0.00
2: C1-O2-C3-C4 -1°; C3-C4-C5-C6 -118°; C4-C5-C6-O7 -102°; C4-C5-Si8-C9 172° | 5.89
3: C1-O2-C3-C4 -154°; C3-C4-C5-C6 -143°; C4-C5-C6-O7 -25°; C4-C5-Si8-C9 54° | 6.94
4: C1-O2-C3-C4 -1°; C3-C4-C5-C6 39°; C4-C5-C6-O7 -144°; C4-C5-Si8-C9 -48° | 7.02
5: C1-O2-C3-C4 -176°; C3-C4-C5-C6 -118°; C4-C5-C6-O7 -112°; C4-C5-Si8-C9 177° | 15.56

CS(=O)(=O)[SiH2]OCCCl

1: C1-S2-Si5-O6 58°; S2-Si5-O6-C7 77°; Si5-O6-C7-C8 -92°; O6-C7-C8-Cl9 -58° | 0.00
2: C1-S2-Si5-O6 -61°; S2-Si5-O6-C7 -59°; Si5-O6-C7-C8 156°; O6-C7-C8-Cl9 -66° | 1.29
3: C1-S2-Si5-O6 67°; S2-Si5-O6-C7 74°; Si5-O6-C7-C8 -111°; O6-C7-C8-Cl9 -174° | 3.21
4: C1-S2-Si5-O6 -67°; S2-Si5-O6-C7 -72°; Si5-O6-C7-C8 -151°; O6-C7-C8-Cl9 67° | 3.94

NC(=O)[C@H]1CCN(C(N)=O)C1

1: H12-N1-C2-O3 -169°; N1-C2-C4-C5 -120°; C6-N7-C8-N9 -29°; N7-C8-N9-H19 -168°; hydrogen bond N1-H···O10 2.12 Å | 0.00
2: H12-N1-C2-O3 -9°; N1-C2-C4-C5 175°; C6-N7-C8-N9 10°; N7-C8-N9-H19 166° | 6.76
3: H12-N1-C2-O3 2°; N1-C2-C4-C5 108°; C6-N7-C8-N9 -175°; N7-C8-N9-H19 -32° | 7.67
4: H12-N1-C2-O3 -172°; N1-C2-C4-C5 -87°; C6-N7-C8-N9 -175°; N7-C8-N9-H19 169° | 9.52
5: H12-N1-C2-O3 -175°; N1-C2-C4-C5 66°; C6-N7-C8-N9 -176°; N7-C8-N9-H19 -32° | 11.76

CC(C)c1cccc(NC(=O)c2cc(C(=O)O)cnn2)c1

1: C1-C2-C4-C5 -118°; C7-C8-N9-C10 -180°; C8-N9-C10-O11 0°; N9-C10-C12-C13 -180°; C13-C14-C15-O16 179°; hydrogen bond N9-H···N20 2.11 Å | 0.00
2: C1-C2-C4-C5 -62°; C7-C8-N9-C10 -180°; C8-N9-C10-O11 0°; N9-C10-C12-C13 -180°; C13-C14-C15-O16 -180°; hydrogen bond N9-H···N20 2.12 Å | 1.21
3: C1-C2-C4-C5 -116°; C7-C8-N9-C10 -178°; C8-N9-C10-O11 -1°; N9-C10-C12-C13 -179°; C13-C14-C15-O16 1°; hydrogen bond N9-H···N20 2.12 Å | 1.26
4: C1-C2-C4-C5 -59°; C7-C8-N9-C10 -1°; C8-N9-C10-O11 0°; N9-C10-C12-C13 180°; C13-C14-C15-O16 179°; hydrogen bond N9-H···N20 2.12 Å | 1.30
5: C1-C2-C4-C5 -118°; C7-C8-N9-C10 0°; C8-N9-C10-O11 0°; N9-C10-C12-C13 180°; C13-C14-C15-O16 180°; hydrogen bond N9-H···N20 2.12 Å | 1.32

NCCC(=O)c1cccc([N+](=O)[O-])c1

1: H15-N1-C2-C3 -167°; N1-C2-C3-C4 -66°; C2-C3-C4-O5 -4°; C3-C4-C6-C7 -179°; C9-C10-N11-O12 2° | 0.00
2: H15-N1-C2-C3 -75°; N1-C2-C3-C4 67°; C2-C3-C4-O5 4°; C3-C4-C6-C7 0°; C9-C10-N11-O12 0° | 2.44
3: H15-N1-C2-C3 -61°; N1-C2-C3-C4 66°; C2-C3-C4-O5 3°; C3-C4-C6-C7 -179°; C9-C10-N11-O12 2° | 3.67
4: H15-N1-C2-C3 -69°; N1-C2-C3-C4 -175°; C2-C3-C4-O5 1°; C3-C4-C6-C7 -180°; C9-C10-N11-O12 1° | 6.46
5: H15-N1-C2-C3 59°; N1-C2-C3-C4 -180°; C2-C3-C4-O5 -1°; C3-C4-C6-C7 -179°; C9-C10-N11-O12 0° | 8.69